Calculated positions (Å) and forces (eV/Å, ±0.009), distorted molecules. Atoms in the order of the SMILES, hydrogens last

O=C(CCCO)O/N=C\C1CC1

Energy above the relaxed shape: 5.723 eV

{"atoms": ["O", "C", "C", "C", "C", "O", "O", "N", "C", "C", "C", "C", "H", "H", "H", "H", "H", "H", "H", "H", "H", "H", "H", "H", "H"],
 "positions": [[0.24, -1.886, -1.692], [0.499, -0.714, -0.899], [1.948, -0.175, -0.647], [3.057, -0.833, -1.242], [3.594, -2.129, -0.452], [2.577, -2.721, 0.063], [-0.453, -0.14, -0.382], [-0.239, 1.084, 0.307], [-1.368, 1.566, 0.796], [-2.659, 0.971, 0.714], [-3.674, 1.204, 1.915], [-3.955, 1.955, 0.577], [1.954, -0.075, 0.537], [1.842, 0.973, -1.02], [3.861, -0.101, -1.523], [2.765, -1.276, -2.427], [3.936, -1.621, 0.423], [4.33, -2.542, -1.048], [1.897, -2.924, -0.748], [-1.256, 2.352, 1.335], [-2.958, 0.099, -0.15], [-3.31, 1.5, 2.817], [-4.257, 0.323, 1.965], [-3.61, 3.013, 0.716], [-4.652, 1.7, -0.071]],
 "forces": [[1.456, 6.423, 4.504], [4.511, -7.869, -5.749], [-4.21, 3.79, 2.175], [2.624, -3.027, -5.289], [0.905, 7.292, -0.383], [-6.781, -5.04, -1.915], [-5.065, 1.776, 1.573], [-0.735, 1.359, 1.058], [1.311, -6.485, -4.383], [-4.492, -1.418, -2.56], [-0.595, -1.95, -5.65], [6.476, 2.23, 6.033], [0.401, -0.207, -2.3], [0.367, -2.532, 0.905], [-0.447, -0.744, 0.656], [0.363, 1.268, 3.264], [1.993, 0.211, 0.605], [1.355, -1.728, -0.961], [1.775, 0.502, 2.888], [0.93, 5.188, 3.254], [1.601, 2.072, 3.165], [0.884, 1.67, 1.979], [-0.624, -0.71, 0.492], [-0.889, -0.918, -0.792], [-3.115, -1.153, -2.567]]}

O=C(O)/C=C/C=C/C1CC1

Energy above the relaxed shape: 0.699 eV

{"atoms": ["O", "C", "O", "C", "C", "C", "C", "C", "C", "C", "H", "H", "H", "H", "H", "H", "H", "H", "H", "H"],
 "positions": [[3.495, 1.946, 1.581], [3.594, 1.2, 0.743], [4.777, 0.787, 0.165], [2.457, 0.475, 0.017], [1.2, 0.749, 0.405], [-0.012, 0.123, -0.198], [-1.243, 0.506, 0.221], [-2.471, -0.166, -0.341], [-2.986, -1.444, 0.26], [-2.45, -1.345, -1.188], [5.446, 1.236, 0.66], [2.658, -0.202, -0.746], [1.042, 1.488, 1.248], [0.186, -0.57, -0.964], [-1.353, 1.241, 0.984], [-3.244, 0.595, -0.556], [-4.035, -1.566, 0.396], [-2.296, -1.909, 0.916], [-1.521, -1.769, -1.406], [-3.184, -1.432, -2.003]],
 "forces": [[-0.359, 4.903, 5.58], [-0.313, -6.012, -6.888], [-0.87, -0.037, 0.131], [-0.113, 1.85, 2.094], [-0.905, 0.23, 0.427], [0.67, 2.259, 2.072], [0.366, -2.19, -1.699], [-0.599, 2.796, 0.965], [0.805, 0.309, -1.498], [-1.773, -0.394, -0.239], [0.948, 0.43, 0.388], [0.533, -0.997, -1.146], [0.213, -0.909, -1.092], [-0.163, -0.839, -0.831], [-0.114, 0.401, 0.431], [0.303, -0.63, 0.052], [-0.38, -0.129, 0.179], [0.16, -0.452, 0.7], [1.14, -0.769, -0.163], [0.447, 0.181, 0.537]]}